**Conformers, calculated (gas phase, atoms numbered as in the SMILES, hydrogens last, machine-learned potential, ±0.4 kJ/mol)**

C1=C[C@H]([C@@H]2CO2)C=C[C@H]1C1CCC1

conformer	shape	energy above the lowest (kJ/mol)
1	C2-C3-C4-C5 145°; C8-C9-C10-C11 -169°	0.0
2	C2-C3-C4-C5 -97°; C8-C9-C10-C11 -64°	1.6
3	C2-C3-C4-C5 145°; C8-C9-C10-C11 178°	3.1
4	C2-C3-C4-C5 143°; C8-C9-C10-C11 54°	3.2
5	C2-C3-C4-C5 144°; C8-C9-C10-C11 -68°	5.3

COc1c(C)ccnc1NC(=O)Nc1cc[nH]c1O

conformer	shape	energy above the lowest (kJ/mol)
1	C1-O2-C3-C4 85°; N8-C9-N10-C11 0°; C9-N10-C11-O12 177°; N10-C11-N13-C14 -179°; C11-N13-C14-C15 13°; hydrogen bond N13-H···N8 1.90 Å	0.0
2	C1-O2-C3-C4 -86°; N8-C9-N10-C11 3°; C9-N10-C11-O12 179°; N10-C11-N13-C14 180°; C11-N13-C14-C15 12°; hydrogen bond N13-H···N8 1.89 Å	0.3
3	C1-O2-C3-C4 -67°; N8-C9-N10-C11 125°; C9-N10-C11-O12 1°; N10-C11-N13-C14 -180°; C11-N13-C14-C15 150°; hydrogen bond O19-H···O12 1.74 Å	1.5
4	C1-O2-C3-C4 140°; N8-C9-N10-C11 123°; C9-N10-C11-O12 8°; N10-C11-N13-C14 177°; C11-N13-C14-C15 -147°; hydrogen bond O19-H···O12 1.73 Å	2.4

CC#CC=C=Cc1ccc(F)cc1

conformer	shape	energy above the lowest (kJ/mol)
1	C5-C6-C7-C8 -179°	0.0
2	C5-C6-C7-C8 -178°	0.0
3	C5-C6-C7-C8 -174°	0.1

NC(=O)[C@@H]1CO[C@@H](O)C1

conformer	shape	energy above the lowest (kJ/mol)
1	H10-N1-C2-O3 172°; N1-C2-C4-C5 47°; O6-C7-O8-H16 -60°; hydrogen bond N1-H···O6 2.18 Å	0.0
2	H10-N1-C2-O3 4°; N1-C2-C4-C5 -127°; O6-C7-O8-H16 -55°	1.6
3	H10-N1-C2-O3 177°; N1-C2-C4-C5 38°; O6-C7-O8-H16 71°; hydrogen bond N1-H···O6 2.13 Å	11.8

NC(=O)[C@@H]1CO[C@H](O)C1

conformer	shape	energy above the lowest (kJ/mol)
1	H10-N1-C2-O3 1°; N1-C2-C4-C5 -112°; O6-C7-O8-H16 -85°; hydrogen bond O8-H···O3 1.89 Å	0.0
2	H10-N1-C2-O3 1°; N1-C2-C4-C5 69°; O6-C7-O8-H16 56°; hydrogen bond N1-H···O8 2.04 Å	1.6
3	H10-N1-C2-O3 -178°; N1-C2-C4-C5 -95°; O6-C7-O8-H16 -71°; hydrogen bond O8-H···O3 1.89 Å	4.4
4	H10-N1-C2-O3 13°; N1-C2-C4-C5 40°; O6-C7-O8-H16 -70°; hydrogen bond N1-H···O6 2.16 Å	14.0
5	H10-N1-C2-O3 164°; N1-C2-C4-C5 167°; O6-C7-O8-H16 45°	15.3

N#CC[C@@H]1N[C@H]1[N+](=O)[O-]

conformer	shape	energy above the lowest (kJ/mol)
1	C2-C3-C4-N5 155°; N5-C6-N7-O8 -160°	0.0
2	C2-C3-C4-N5 -85°; N5-C6-N7-O8 19°	0.7
3	C2-C3-C4-N5 38°; N5-C6-N7-O8 37°	8.6
4	C2-C3-C4-N5 -76°; N5-C6-N7-O8 38°	17.2
5	C2-C3-C4-N5 160°; N5-C6-N7-O8 39°	17.4